Calculated bonds broken and formed (gas phase, 298.15 K, bond dissociation enthalpies in kJ/mol, machine-learned potential, ±2 kJ/mol)

CSc1ccc(F)cc1 + C → CF + CSc1ccccc1
Broken: F-C in CSc1ccc(F)cc1 527.2, C-H in C 438.0
Formed: F-C in CF 461.5, C-H in CSc1ccccc1 470.5
ΔH = 965.2 - 932.0 = 33.2 kJ/mol